## Reaction enthalpies from bond strengths (computed, isolated molecules, 298.15 K, bond dissociation enthalpies in kcal/mol, ±0.6 kcal/mol)

CC(=O)Oc1ccc(C(C)=O)nn1 + chlorine (ClCl) -> CC(=O)c1ccc(Cl)nn1 + CC(=O)OCl
Broken: C-O in CC(=O)Oc1ccc(C(C)=O)nn1 99.0, Cl-Cl in chlorine (ClCl) 57.8
Formed: C-Cl in CC(=O)c1ccc(Cl)nn1 93.1, O-Cl in CC(=O)OCl 47.0
ΔH = 156.8 - 140.1 = 16.7 kcal/mol

CC(=O)Oc1ccc(C(N)=O)nn1 + hydrogen peroxide (OO) -> CC(=O)Oc1ccc(C(=O)O)nn1 + hydroxylamine (NO)
Broken: C-N in CC(=O)Oc1ccc(C(N)=O)nn1 106.2, O-O in hydrogen peroxide (OO) 50.1
Formed: C-O in CC(=O)Oc1ccc(C(=O)O)nn1 113.1, N-O in hydroxylamine (NO) 63.6
ΔH = 156.3 - 176.7 = -20.4 kcal/mol